Enthalpies of homolysis, computed (isolated molecules, 298.15 K, ±2 kJ/mol)

**CS(=O)(=O)c1cnc(N)nc1**

bond  radicals formed                                  enthalpy of homolysis (kJ/mol)
C-N   CS(=O)(=O)c1cn[c]nc1 + [NH2] (amino radical)     479
C-H   CS(=O)(=O)c1[c]nc(N)nc1 + [H] (hydrogen atom)    451
N-H   CS(=O)(=O)c1cnc([NH])nc1 + [H] (hydrogen atom)   451
C-H   [CH2]S(=O)(=O)c1cnc(N)nc1 + [H] (hydrogen atom)  435
C-S   C[S](=O)=O + Nc1nc[c]cn1                         357
C-S   [CH3] (methyl radical) + Nc1ncc([S](=O)=O)cn1    302

**CS(=O)(=O)c1cnc(O)nc1**

bond  radicals formed                                  enthalpy of homolysis (kJ/mol)
C-O   CS(=O)(=O)c1cn[c]nc1 + [OH] (hydroxyl radical)   500
C-H   CS(=O)(=O)c1[c]nc(O)nc1 + [H] (hydrogen atom)    453
O-H   CS(=O)(=O)c1cnc([O])nc1 + [H] (hydrogen atom)    449
C-H   [CH2]S(=O)(=O)c1cnc(O)nc1 + [H] (hydrogen atom)  436
C-S   C[S](=O)=O + Oc1nc[c]cn1                         351
C-S   [CH3] (methyl radical) + O=[S](=O)c1cnc(O)nc1    304

**CS(=O)(=O)c1cnc(S)nc1**

bond  radicals formed                                  enthalpy of homolysis (kJ/mol)
C-H   CS(=O)(=O)c1[c]nc(S)nc1 + [H] (hydrogen atom)    452
C-H   [CH2]S(=O)(=O)c1cnc(S)nc1 + [H] (hydrogen atom)  436
S-H   CS(=O)(=O)c1cnc([S])nc1 + [H] (hydrogen atom)    376
C-S   CS(=O)(=O)c1cn[c]nc1 + [SH] (sulfanyl radical)   370
C-S   C[S](=O)=O + Sc1nc[c]cn1                         346
C-S   [CH3] (methyl radical) + O=[S](=O)c1cnc(S)nc1    304